**Computed bond dissociation enthalpy by substituent (isolated molecules, 298.15 K, ±0.6 kcal/mol)**

substituent: molecule | product | bond dissociation enthalpy (kcal/mol)
tert-butyl: CC(C)(C)c1ccnc(C(N)=O)n1 | CC(C)(C)c1[c]cnc(C(N)=O)n1 + [H] | 113.6
cyclopropyl: NC(=O)c1nccc(C2CC2)n1 | NC(=O)c1nc[c]c(C2CC2)n1 + [H] | 114.5
methylthio: CSc1ccnc(C(N)=O)n1 | CSc1[c]cnc(C(N)=O)n1 + [H] | 115.1
mercapto: NC(=O)c1nccc(S)n1 | NC(=O)c1nc[c]c(S)n1 + [H] | 115.1
hydroxy: NC(=O)c1nccc(O)n1 | NC(=O)c1nc[c]c(O)n1 + [H] | 116.4
acetyl: CC(=O)c1ccnc(C(N)=O)n1 | CC(=O)c1[c]cnc(C(N)=O)n1 + [H] | 116.7
methylsulfonyl: CS(=O)(=O)c1ccnc(C(N)=O)n1 | CS(=O)(=O)c1[c]cnc(C(N)=O)n1 + [H] | 117.3
carboxy: NC(=O)c1nccc(C(=O)O)n1 | NC(=O)c1nc[c]c(C(=O)O)n1 + [H] | 117.6